## Computed geometry (gas phase, Å, at the energy minimum)

25
C9H10N4O2
H 0.3286 -1.4158 -1.9318
C -1.9404 3.2552 1.4864
H 1.1560 -3.6457 1.0095
C -0.3593 0.4227 -0.3415
N 0.6472 -1.6658 -1.0012
C -1.6887 2.3868 0.5033
H 0.1802 2.7882 -1.2551
N -0.1020 2.1718 -1.9929
H -2.5558 4.1244 1.3086
N 0.3905 -1.1892 1.2663
O 1.5217 -3.4495 -2.0141
H 0.0988 -0.6347 3.2171
C -0.0674 -0.3435 2.1877
C 1.3712 -2.8624 -0.9658
C 1.9496 -3.3590 0.3250
C -0.3788 0.8664 -1.7694
N -0.7246 0.7854 1.9951
H -2.0944 2.5516 -0.4843
C -0.8867 1.1682 0.7133
H -0.0455 2.4785 -2.9473
C 0.2323 -0.8250 -0.0036
O -0.5914 0.0901 -2.6900
H -1.5406 3.0960 2.4768
H 2.5752 -4.2122 0.0851
H 2.5245 -2.5824 0.8226
SMILES: C=Cc1ncnc(NC(C)=O)c1C(N)=O

12
C3H6O3
H 0.7842 -1.0642 1.8883
C -0.1750 -0.0885 0.2450
H 0.9664 -0.3204 -1.5361
O 1.2296 0.8871 1.9597
H 1.2808 1.6354 1.3615
O -0.9167 0.0120 -2.0663
H 1.8749 -0.5516 0.6020
C 0.9827 -0.2706 1.1703
C 0.0050 -0.1386 -1.0721
H -2.6745 -0.5146 -1.7238
O -2.2097 0.2985 -1.4939
H -1.1477 0.1154 0.6655
SMILES: OC/C=C/OO

25
C10H12O3
C -0.1074 0.9159 -1.7805
C 1.7103 -0.6597 0.1183
H -0.3530 -1.2013 -0.0419
H -2.1529 1.4082 -1.8276
H -1.7224 -0.3484 -2.2343
H -0.6785 -1.9732 4.2483
H 0.4984 -1.1159 -2.1346
C -0.5912 3.2937 -1.2027
H 0.9830 2.1531 -0.4351
C -0.8534 -2.7443 3.5025
C -1.3988 0.6455 -1.9551
C -1.4393 4.1377 -1.0628
C 0.4288 2.2648 -1.3696
H 1.1625 2.5964 -2.1093
H -2.1785 4.8884 -0.9335
O 1.9913 -0.1364 -1.0833
C 0.5015 -1.7074 1.9123
H 2.5702 -0.6417 0.7736
O -0.7209 -2.2027 2.1858
H -0.1409 -3.5507 3.6542
H 1.4586 0.1066 -2.9877
C 0.9442 -0.1230 -2.0554
H -1.8705 -3.1136 3.5643
C 0.5483 -1.1726 0.5461
O 1.4109 -1.7192 2.7082
SMILES: C#CCC(=C)CO/C=C/C(=O)OC